Conformers, calculated (isolated molecules, atoms numbered as in the SMILES, hydrogens last, machine-learned potential, ±0.4 kJ/mol)

**CS(=O)(=O)[C@@H]1C[C@H]2NCc3c(ncn3CO)[C@@H]12**

{"conformer": "1", "shape": "C1-S2-C5-C6 174°; C13-N14-C15-O16 106°; N14-C15-O16-H31 -63°", "delta_e_kj_per_mol": 0.00}
{"conformer": "2", "shape": "C1-S2-C5-C6 171°; C13-N14-C15-O16 112°; N14-C15-O16-H31 -63°", "delta_e_kj_per_mol": 2.11}
{"conformer": "3", "shape": "C1-S2-C5-C6 173°; C13-N14-C15-O16 -110°; N14-C15-O16-H31 64°", "delta_e_kj_per_mol": 3.39}
{"conformer": "4", "shape": "C1-S2-C5-C6 171°; C13-N14-C15-O16 -81°; N14-C15-O16-H31 -62°", "delta_e_kj_per_mol": 6.50}
{"conformer": "5", "shape": "C1-S2-C5-C6 171°; C13-N14-C15-O16 83°; N14-C15-O16-H31 64°", "delta_e_kj_per_mol": 6.92}

**CS(=O)(=O)[C@@H]1C[C@H]2NCc3c(ncn3CO)[C@H]12**

{"conformer": "1", "shape": "C1-S2-C5-C6 172°; C13-N14-C15-O16 -110°; N14-C15-O16-H31 65°", "delta_e_kj_per_mol": 0.00}
{"conformer": "2", "shape": "C1-S2-C5-C6 172°; C13-N14-C15-O16 112°; N14-C15-O16-H31 -61°", "delta_e_kj_per_mol": 0.06}
{"conformer": "3", "shape": "C1-S2-C5-C6 171°; C13-N14-C15-O16 -83°; N14-C15-O16-H31 -66°", "delta_e_kj_per_mol": 4.90}
{"conformer": "4", "shape": "C1-S2-C5-C6 171°; C13-N14-C15-O16 -80°; N14-C15-O16-H31 -63°", "delta_e_kj_per_mol": 8.55}

**O[C@@H](c1ccccc1)c1cncnn1**

{"conformer": "1", "shape": "H15-O1-C2-C3 -139°; O1-C2-C3-C4 48°; O1-C2-C9-C10 -169°; hydrogen bond O1-H···N14 1.99 Å", "delta_e_kj_per_mol": 0.00}
{"conformer": "2", "shape": "H15-O1-C2-C3 51°; O1-C2-C3-C4 36°; O1-C2-C9-C10 -24°", "delta_e_kj_per_mol": 4.21}
{"conformer": "3", "shape": "H15-O1-C2-C3 173°; O1-C2-C3-C4 -172°; O1-C2-C9-C10 -66°", "delta_e_kj_per_mol": 5.75}

**C#CCOC(=O)[C@@]12CCC[C@@H]1CC[C@@H]2F**

{"conformer": "1", "shape": "C2-C3-O4-C5 175°; C3-O4-C5-O6 0°; O4-C5-C7-C8 -54°", "delta_e_kj_per_mol": 0.00}
{"conformer": "2", "shape": "C2-C3-O4-C5 82°; C3-O4-C5-O6 3°; O4-C5-C7-C8 168°", "delta_e_kj_per_mol": 3.08}
{"conformer": "3", "shape": "C2-C3-O4-C5 78°; C3-O4-C5-O6 4°; O4-C5-C7-C8 56°", "delta_e_kj_per_mol": 3.44}
{"conformer": "4", "shape": "C2-C3-O4-C5 178°; C3-O4-C5-O6 0°; O4-C5-C7-C8 47°", "delta_e_kj_per_mol": 3.68}
{"conformer": "5", "shape": "C2-C3-O4-C5 178°; C3-O4-C5-O6 -1°; O4-C5-C7-C8 -55°", "delta_e_kj_per_mol": 4.30}

**C#CCOC(=O)[C@@]12CCC[C@@H]1CC[C@H]2F**

{"conformer": "1", "shape": "C2-C3-O4-C5 81°; C3-O4-C5-O6 2°; O4-C5-C7-C8 70°", "delta_e_kj_per_mol": 0.00}
{"conformer": "2", "shape": "C2-C3-O4-C5 -179°; C3-O4-C5-O6 -3°; O4-C5-C7-C8 66°", "delta_e_kj_per_mol": 0.25}
{"conformer": "3", "shape": "C2-C3-O4-C5 -80°; C3-O4-C5-O6 -4°; O4-C5-C7-C8 65°", "delta_e_kj_per_mol": 3.15}
{"conformer": "4", "shape": "C2-C3-O4-C5 -177°; C3-O4-C5-O6 4°; O4-C5-C7-C8 -142°", "delta_e_kj_per_mol": 4.05}
{"conformer": "5", "shape": "C2-C3-O4-C5 130°; C3-O4-C5-O6 -1°; O4-C5-C7-C8 70°", "delta_e_kj_per_mol": 4.87}

**C#CCOC(=O)[C@@]12CCC[C@H]1CC[C@@H]2F**

{"conformer": "1", "shape": "C2-C3-O4-C5 81°; C3-O4-C5-O6 5°; O4-C5-C7-C8 -24°", "delta_e_kj_per_mol": 0.00}
{"conformer": "2", "shape": "C2-C3-O4-C5 179°; C3-O4-C5-O6 1°; O4-C5-C7-C8 -28°", "delta_e_kj_per_mol": 0.53}
{"conformer": "3", "shape": "C2-C3-O4-C5 175°; C3-O4-C5-O6 1°; O4-C5-C7-C8 -29°", "delta_e_kj_per_mol": 0.63}
{"conformer": "4", "shape": "C2-C3-O4-C5 -81°; C3-O4-C5-O6 -2°; O4-C5-C7-C8 -28°", "delta_e_kj_per_mol": 2.00}
{"conformer": "5", "shape": "C2-C3-O4-C5 178°; C3-O4-C5-O6 -1°; O4-C5-C7-C8 152°", "delta_e_kj_per_mol": 2.04}